## Calculated effects of one substituent (gas phase, 298.15 K, ±2 kJ/mol)

### Bond dissociation enthalpy

| substituent | molecule | product | bond dissociation enthalpy (kJ/mol) |
| --- | --- | --- | --- |
| cyano | N#CC(C=O)CC=O | N#C[CH]CC=O + [CH]=O | 306.5 |
| methylthio | CSC(C=O)CC=O | CS[CH]CC=O + [CH]=O | 323.9 |
| hydroxy | O=CCC(O)C=O | O=CC[CH]O + [CH]=O | 330.8 |
| 2-hydroxyethyl | O=CCC(C=O)CCO | O=CC[CH]CCO + [CH]=O | 337.4 |
| chloromethyl | O=CCC(C=O)CCl | O=CC[CH]CCl + [CH]=O | 341.6 |
| 2-oxopropyl | CC(=O)CC(C=O)CC=O | CC(=O)C[CH]CC=O + [CH]=O | 346.3 |
| H | O=CCCC=O | [CH]=O + [CH2]CC=O | 353.2 |

| substituent | molecule | product | bond dissociation enthalpy (kJ/mol) |
| --- | --- | --- | --- |
| isopropyl | CCCc1cccc(C(C)C)c1 | CCCc1[c]c(C(C)C)ccc1 + [H] | 467.8 |
| cyclopropyl | CCCc1cccc(C2CC2)c1 | CCCc1[c]c(C2CC2)ccc1 + [H] | 467.8 |
| vinyl | C=Cc1cccc(CCC)c1 | C=Cc1[c]c(CCC)ccc1 + [H] | 468.5 |
| ethyl | CCCc1cccc(CC)c1 | CCCc1[c]c(CC)ccc1 + [H] | 469.9 |
| phenyl | CCCc1cccc(-c2ccccc2)c1 | CCCc1[c]c(-c2ccccc2)ccc1 + [H] | 470.1 |
| hydroxymethyl | CCCc1cccc(CO)c1 | CCCc1[c]c(CO)ccc1 + [H] | 470.9 |
| benzyl | CCCc1cccc(Cc2ccccc2)c1 | CCCc1[c]c(Cc2ccccc2)ccc1 + [H] | 471.4 |
| methoxycarbonyl | CCCc1cccc(C(=O)OC)c1 | CCCc1[c]c(C(=O)OC)ccc1 + [H] | 475.0 |
| acetoxy | CCCc1cccc(OC(C)=O)c1 | CCCc1[c]c(OC(C)=O)ccc1 + [H] | 475.2 |
| carboxy | CCCc1cccc(C(=O)O)c1 | CCCc1[c]c(C(=O)O)ccc1 + [H] | 475.6 |
| ethynyl | C#Cc1cccc(CCC)c1 | C#Cc1[c]c(CCC)ccc1 + [H] | 476.0 |
| cyano | CCCc1cccc(C#N)c1 | CCCc1[c]c(C#N)ccc1 + [H] | 478.3 |

### Deprotonation enthalpy

| substituent | molecule | product | deprotonation enthalpy (kJ/mol) |
| --- | --- | --- | --- |
| nitro | CC(=O)C(C)(C)C[N+](=O)[O-] | CC(=O)C(C)(C)[CH-][N+](=O)[O-] | 1449.2 |
| formyl | CC(=O)C(C)(C)CC=O | CC(=O)C(C)(C)[CH-]C=O | 1481.5 |
| acetyl | CC(=O)CC(C)(C)C(C)=O | CC(=O)[CH-]C(C)(C)C(C)=O | 1492.6 |
| carboxy | CC(=O)C(C)(C)CC(=O)O | CC(=O)C(C)(C)[CH-]C(=O)O | 1502.9 |
| methylsulfonyl | CC(=O)C(C)(C)CS(C)(=O)=O | CC(=O)C(C)(C)[CH-]S(C)(=O)=O | 1508.1 |
| cyano | CC(=O)C(C)(C)CC#N | CC(=O)C(C)(C)[CH-]C#N | 1513.4 |
| methoxycarbonyl | COC(=O)CC(C)(C)C(C)=O | COC(=O)[CH-]C(C)(C)C(C)=O | 1515.6 |
| carbamoyl | CC(=O)C(C)(C)CC(N)=O | CC(=O)C(C)(C)[CH-]C(N)=O | 1524.1 |